Computed enthalpies of homolysis of NC(=O)CN=CCCO (gas phase, 298.15 K, ±0.5 kcal/mol):

bond: radicals formed; enthalpy of homolysis (kcal/mol)
N-H: [NH]C(=O)CN=CCCO + [H] (hydrogen atom); 115.3
O-H: NC(=O)CN=CCC[O] + [H] (hydrogen atom); 106.9
C-N: [NH2] (amino radical) + O=[C]CN=CCCO; 101.6
C-H: NC(=O)CN=[C]CCO + [H] (hydrogen atom); 98.4
C-O: [CH2]CC=NCC(N)=O + [OH] (hydroxyl radical); 96.4
C-H: NC(=O)CN=CC[CH]O + [H] (hydrogen atom); 95.4
C-C: [CH]=NCC(N)=O + [CH2]CO; 94.2
C-H: NC(=O)CN=C[CH]CO + [H] (hydrogen atom); 89.2
C-H: NC(=O)[CH]N=CCCO + [H] (hydrogen atom); 86.3
C-C: [CH2]C=NCC(N)=O + [CH2]O; 77.6
C-C: N[C]=O + [CH2]N=CCCO; 77.0
C-N: [CH2]C(N)=O + [N]=CCCO; 74.3